Conformers, calculated (gas phase, atoms numbered as in the SMILES, hydrogens last, machine-learned potential, ±0.1 kcal/mol):

O=[N+]([O-])C/C(=N/O)c1ccc(F)cc1

conformer	shape	relative energy (kcal/mol)
1	O1-N2-C4-C5 -141°; N2-C4-C5-N6 -126°; C5-N6-O7-H17 177°; C4-C5-C8-C9 -143°	0.00
2	O1-N2-C4-C5 -36°; N2-C4-C5-N6 122°; C5-N6-O7-H17 -177°; C4-C5-C8-C9 -39°	0.01
3	O1-N2-C4-C5 -167°; N2-C4-C5-N6 -98°; C5-N6-O7-H17 -176°; C4-C5-C8-C9 -33°	0.78

O=[N+]([O-])C/C(=N\O)c1ccc(F)cc1

conformer	shape	relative energy (kcal/mol)
1	O1-N2-C4-C5 -35°; N2-C4-C5-N6 -75°; C5-N6-O7-H17 178°; C4-C5-C8-C9 148°	0.00
2	O1-N2-C4-C5 -46°; N2-C4-C5-N6 129°; C5-N6-O7-H17 -179°; C4-C5-C8-C9 159°	0.12

NN[C@H](B(O)O)C(=O)c1cc(Br)ccc1N

conformer	shape	relative energy (kcal/mol)
1	H17-N1-N2-C3 158°; N1-N2-C3-B4 -86°; N2-C3-B4-O5 159°; C3-B4-O5-H21 -180°; C3-B4-O6-H22 4°; hydrogen bond N16-H···O8 1.89 Å	0.00
2	H17-N1-N2-C3 77°; N1-N2-C3-B4 -168°; N2-C3-B4-O5 -163°; C3-B4-O5-H21 2°; C3-B4-O6-H22 -1°; hydrogen bond N16-H···O8 1.89 Å	0.03
3	H17-N1-N2-C3 -164°; N1-N2-C3-B4 58°; N2-C3-B4-O5 -26°; C3-B4-O5-H21 -5°; C3-B4-O6-H22 177°; hydrogen bond N16-H···O8 1.89 Å	0.55
4	H17-N1-N2-C3 -153°; N1-N2-C3-B4 -165°; N2-C3-B4-O5 -168°; C3-B4-O5-H21 4°; C3-B4-O6-H22 178°; hydrogen bond O5-H···O8 2.11 Å	2.64
5	H17-N1-N2-C3 -153°; N1-N2-C3-B4 48°; N2-C3-B4-O5 53°; C3-B4-O5-H21 -179°; C3-B4-O6-H22 1°; hydrogen bond N16-H···O8 1.88 Å	4.83

O=C(O)OC[C@]1(O)CNCSC1

conformer	shape	relative energy (kcal/mol)
1	O1-C2-O3-H13 0°; O1-C2-O4-C5 0°; C2-O4-C5-C6 -180°; O4-C5-C6-O7 180°; C5-C6-O7-H16 -169°; C5 on C6 equatorial; O7 on C6 axial	0.00
2	O1-C2-O3-H13 -1°; O1-C2-O4-C5 0°; C2-O4-C5-C6 175°; O4-C5-C6-O7 -69°; C5-C6-O7-H16 -171°; C5 on C6 equatorial; O7 on C6 axial	0.92
3	O1-C2-O3-H13 0°; O1-C2-O4-C5 9°; C2-O4-C5-C6 108°; O4-C5-C6-O7 -64°; C5-C6-O7-H16 -174°; C5 on C6 equatorial; O7 on C6 axial	1.13
4	O1-C2-O3-H13 -179°; O1-C2-O4-C5 2°; C2-O4-C5-C6 -99°; O4-C5-C6-O7 -173°; C5-C6-O7-H16 -167°; C5 on C6 equatorial; O7 on C6 axial; hydrogen bond O7-H···N9 2.29 Å	1.39
5	O1-C2-O3-H13 -178°; O1-C2-O4-C5 3°; C2-O4-C5-C6 -177°; O4-C5-C6-O7 -65°; C5-C6-O7-H16 -169°; C5 on C6 equatorial; O7 on C6 axial	2.06

CCc1c(S(=O)(=O)Nc2ccccc2)nnc(F)c1[C@H](C)NC

conformer	shape	relative energy (kcal/mol)
1	C1-C2-C3-C4 -99°; C3-C4-S5-O6 -82°; C4-S5-N8-C9 -70°; S5-N8-C9-C10 117°; C17-C19-C20-C21 67°	0.00
2	C1-C2-C3-C4 -87°; C3-C4-S5-O6 -80°; C4-S5-N8-C9 -71°; S5-N8-C9-C10 116°; C17-C19-C20-C21 -103°	3.06
3	C1-C2-C3-C4 -83°; C3-C4-S5-O6 -94°; C4-S5-N8-C9 -64°; S5-N8-C9-C10 -66°; C17-C19-C20-C21 -103°	3.73
4	C1-C2-C3-C4 -94°; C3-C4-S5-O6 -86°; C4-S5-N8-C9 -68°; S5-N8-C9-C10 -67°; C17-C19-C20-C21 36°	3.82

NCOCOCC(F)(F)F

conformer	shape	relative energy (kcal/mol)
1	H11-N1-C2-O3 -61°; N1-C2-O3-C4 86°; C2-O3-C4-O5 -71°; O3-C4-O5-C6 -68°; C4-O5-C6-C7 -98°	0.00
2	H11-N1-C2-O3 -57°; N1-C2-O3-C4 171°; C2-O3-C4-O5 69°; O3-C4-O5-C6 68°; C4-O5-C6-C7 96°	0.11
3	H11-N1-C2-O3 59°; N1-C2-O3-C4 80°; C2-O3-C4-O5 -78°; O3-C4-O5-C6 -77°; C4-O5-C6-C7 107°	1.03
4	H11-N1-C2-O3 -62°; N1-C2-O3-C4 176°; C2-O3-C4-O5 -70°; O3-C4-O5-C6 -78°; C4-O5-C6-C7 79°	1.62
5	H11-N1-C2-O3 -59°; N1-C2-O3-C4 89°; C2-O3-C4-O5 -67°; O3-C4-O5-C6 180°; C4-O5-C6-C7 -175°	2.35